Reaction thermochemistry (computed, gas phase, 298.15 K, machine-learned potential, ±0.03 eV)

reaction	ΔH (eV)	Gibbs energy of reaction (eV)
CSCCCCS + hydrogen peroxide, OO → CS(=O)CCCCS + water, O	-2.277	-2.222
CSCCCCS + chlorine, ClCl → CSCCCC(S)Cl + hydrogen chloride, Cl	-1.224	-1.201
CSCCCCS + methane, C → CCCSC + CCS	0.137	0.019
CSCCCCS + chlorine, ClCl → CSC(Cl)CCCS + hydrogen chloride, Cl	-1.321	-1.291
CSCCCCS + methane, C → CCCCS + dimethyl sulfide, CSC	0.155	0.053
CSCCCCSC + methane, C → CCCSC + CCSC	0.173	0.010
CSCCCCSC + chlorine, ClCl → CSCCCC(Cl)SC + hydrogen chloride, Cl	-1.275	-1.302
CSCCCCSC + hydrogen peroxide, OO → CSCCCCS(C)=O + water, O	-2.262	-2.202
CSCCCCSC + chlorine, ClCl → CSCCCCSCCl + hydrogen chloride, Cl	-1.180	-1.162
CSCCCCSC + methane, C → CCCCSC + dimethyl sulfide, CSC	0.190	0.043
FC(F)(F)CCCCS + methane, C → CCCCCS + fluoroform, FC(F)F	0.438	0.361
FC(F)(F)CCCCS + methane, C → CC(F)(F)F + CCCCS	0.082	0.022
FC(F)(F)CCCCS + chlorine, ClCl → FC(F)(F)CC(Cl)CCS + hydrogen chloride, Cl	-1.264	-1.195
FC(F)(F)CCCCS + chlorine, ClCl → FC(F)(F)C(Cl)CCCS + hydrogen chloride, Cl	-1.109	-1.057